Conformers (computed, isolated molecules, atoms numbered as in the SMILES, hydrogens last, ±0.4 kJ/mol)

**CCCSCc1ccc(C#N)cc1**

conformer: shape | relative energy (kJ/mol)
1: C1-C2-C3-S4 180°; C2-C3-S4-C5 -68°; C3-S4-C5-C6 -57°; S4-C5-C6-C7 -66° | 0.0
2: C1-C2-C3-S4 -65°; C2-C3-S4-C5 -68°; C3-S4-C5-C6 -59°; S4-C5-C6-C7 113° | 0.9
3: C1-C2-C3-S4 179°; C2-C3-S4-C5 179°; C3-S4-C5-C6 62°; S4-C5-C6-C7 69° | 2.6
4: C1-C2-C3-S4 -180°; C2-C3-S4-C5 -93°; C3-S4-C5-C6 60°; S4-C5-C6-C7 68° | 3.0
5: C1-C2-C3-S4 -65°; C2-C3-S4-C5 -176°; C3-S4-C5-C6 -64°; S4-C5-C6-C7 -68° | 3.8

**CCCSCc1ccc(Cl)cc1**

1: C1-C2-C3-S4 -179°; C2-C3-S4-C5 -69°; C3-S4-C5-C6 -56°; S4-C5-C6-C7 -66° | 0.0
2: C1-C2-C3-S4 63°; C2-C3-S4-C5 67°; C3-S4-C5-C6 57°; S4-C5-C6-C7 -115° | 0.9
3: C1-C2-C3-S4 -179°; C2-C3-S4-C5 -179°; C3-S4-C5-C6 -61°; S4-C5-C6-C7 -68° | 2.8
4: C1-C2-C3-S4 180°; C2-C3-S4-C5 -93°; C3-S4-C5-C6 59°; S4-C5-C6-C7 -108° | 2.9
5: C1-C2-C3-S4 -65°; C2-C3-S4-C5 -176°; C3-S4-C5-C6 -64°; S4-C5-C6-C7 -69° | 4.1

**CCCSCc1ccccc1**

1: C1-C2-C3-S4 -180°; C2-C3-S4-C5 68°; C3-S4-C5-C6 55°; S4-C5-C6-C7 -113° | 0.0
2: C1-C2-C3-S4 -63°; C2-C3-S4-C5 -67°; C3-S4-C5-C6 -56°; S4-C5-C6-C7 115° | 0.9
3: C1-C2-C3-S4 180°; C2-C3-S4-C5 -93°; C3-S4-C5-C6 59°; S4-C5-C6-C7 -108° | 2.8
4: C1-C2-C3-S4 179°; C2-C3-S4-C5 179°; C3-S4-C5-C6 61°; S4-C5-C6-C7 69° | 3.0
5: C1-C2-C3-S4 65°; C2-C3-S4-C5 177°; C3-S4-C5-C6 62°; S4-C5-C6-C7 -111° | 4.2

**CCSCC**

1: C1-C2-S3-C4 -63°; C2-S3-C4-C5 -63° | 0.0
2: C1-C2-S3-C4 -71°; C2-S3-C4-C5 -173° | 0.8
3: C1-C2-S3-C4 180°; C2-S3-C4-C5 180° | 1.0
4: C1-C2-S3-C4 101°; C2-S3-C4-C5 -66° | 4.3

15
CCSCC conformer 1, 0.0 kJ/mol
C 0.734 -1.114 1.458
C 1.260 0.132 0.767
S 0.063 1.481 0.650
C -1.223 0.743 -0.383
C -0.765 0.371 -1.783
H 1.531 -1.851 1.565
H 0.349 -0.872 2.447
H -0.068 -1.577 0.885
H 1.643 -0.100 -0.226
H 2.084 0.565 1.333
H -1.995 1.512 -0.425
H -1.656 -0.114 0.131
H -0.329 1.233 -2.285
H -1.608 0.012 -2.374
H -0.018 -0.421 -1.759

15
CCSCC conformer 2, 0.8 kJ/mol
C 1.677 -0.011 1.500
C 0.750 1.109 1.058
S -0.914 0.569 0.610
C -0.566 -0.302 -0.936
C -1.878 -0.710 -1.584
H 2.650 0.390 1.785
H 1.256 -0.541 2.353
H 1.836 -0.732 0.700
H 0.601 1.824 1.866
H 1.171 1.658 0.215
H -0.004 0.368 -1.588
H 0.047 -1.179 -0.734
H -2.491 0.164 -1.798
H -2.444 -1.370 -0.929
H -1.691 -1.236 -2.519

15
CCSCC conformer 3, 1.0 kJ/mol
C -2.681 0.438 -0.048
C -1.356 -0.216 -0.400
S -0.019 0.596 0.504
C 1.375 -0.380 -0.102
C 2.664 0.127 0.523
H -3.495 -0.042 -0.590
H -2.884 0.352 1.018
H -2.674 1.495 -0.309
H -1.157 -0.132 -1.469
H -1.366 -1.273 -0.136
H 1.415 -0.297 -1.188
H 1.208 -1.427 0.155
H 2.833 1.171 0.266
H 3.512 -0.456 0.167
H 2.625 0.046 1.609

15
CCSCC conformer 4, 4.3 kJ/mol
C 1.409 1.052 1.008
C -0.105 1.146 0.914
S -0.737 1.183 -0.786
C -1.277 -0.530 -0.992
C -0.163 -1.561 -0.971
H 1.727 1.056 2.051
H 1.778 0.143 0.537
H 1.876 1.897 0.506
H -0.590 0.314 1.425
H -0.457 2.061 1.390
H -2.028 -0.747 -0.232
H -1.785 -0.535 -1.956
H -0.566 -2.556 -1.168
H 0.586 -1.333 -1.726
H 0.331 -1.590 -0.001

**CCSCC(C)(C)C**

1: C1-C2-S3-C4 -76°; C2-S3-C4-C5 -101°; S3-C4-C5-C6 61° | 0.0
2: C1-C2-S3-C4 179°; C2-S3-C4-C5 98°; S3-C4-C5-C6 -59° | 0.0
3: C1-C2-S3-C4 71°; C2-S3-C4-C5 173°; S3-C4-C5-C6 179° | 0.9
4: C1-C2-S3-C4 180°; C2-S3-C4-C5 180°; S3-C4-C5-C6 61° | 1.0

**CCSCC=O**

1: C1-C2-S3-C4 67°; C2-S3-C4-C5 65°; S3-C4-C5-O6 -105° | 0.0
2: C1-C2-S3-C4 179°; C2-S3-C4-C5 68°; S3-C4-C5-O6 -107° | 1.6
3: C1-C2-S3-C4 70°; C2-S3-C4-C5 -83°; S3-C4-C5-O6 124° | 5.3
4: C1-C2-S3-C4 67°; C2-S3-C4-C5 -102°; S3-C4-C5-O6 -124° | 10.2
5: C1-C2-S3-C4 75°; C2-S3-C4-C5 89°; S3-C4-C5-O6 129° | 10.3

14
CCSCC=O conformer 1, 0.0 kJ/mol
C 0.183 0.729 -1.707
C 0.938 0.806 -0.393
S -0.106 1.165 1.043
C -1.088 -0.355 1.126
C -0.143 -1.475 1.440
O 0.220 -2.288 0.624
H 0.884 0.590 -2.530
H -0.386 1.640 -1.883
H -0.503 -0.116 -1.717
H 1.653 1.628 -0.401
H 1.495 -0.111 -0.206
H -1.622 -0.542 0.198
H -1.792 -0.200 1.942
H 0.268 -1.471 2.464

14
CCSCC=O conformer 2, 1.6 kJ/mol
C 1.852 0.929 -1.088
C 0.696 0.051 -0.641
S -0.570 1.096 0.124
C -1.798 -0.171 0.520
C -1.222 -1.047 1.594
O -0.830 -2.172 1.399
H 1.524 1.663 -1.822
H 2.286 1.461 -0.243
H 2.630 0.317 -1.541
H 0.247 -0.467 -1.488
H 1.027 -0.697 0.078
H -2.673 0.363 0.887
H -2.053 -0.756 -0.361
H -1.116 -0.569 2.583

14
CCSCC=O conformer 3, 5.3 kJ/mol
C -1.048 -0.982 0.907
C -1.331 -0.480 -0.498
S -0.700 1.173 -0.880
C 1.082 0.865 -0.918
C 1.682 0.899 0.461
O 2.316 -0.007 0.943
H 0.013 -1.161 1.061
H -1.386 -0.261 1.649
H -1.574 -1.922 1.077
H -0.947 -1.167 -1.252
H -2.404 -0.385 -0.665
H 1.304 -0.081 -1.408
H 1.507 1.682 -1.503
H 1.487 1.826 1.028

14
CCSCC=O conformer 4, 10.2 kJ/mol
C 0.564 -1.607 0.348
C 1.389 -0.356 0.588
S 1.061 1.003 -0.560
C -0.633 1.448 -0.097
C -1.620 0.890 -1.089
O -2.414 1.569 -1.690
H 0.864 -2.397 1.037
H 0.694 -1.965 -0.672
H -0.497 -1.417 0.508
H 2.451 -0.563 0.454
H 1.256 0.017 1.604
H -0.834 1.047 0.898
H -0.725 2.531 -0.070
H -1.556 -0.199 -1.260